**Calculated proton affinities (gas phase, 298.15 K, ±2 kJ/mol)**

N#CCN(C(=O)O)c1ccccc1:

ion formed: atom | proton affinity (kJ/mol)
N#CCN(C(O)=[OH+])c1ccccc1: O | 846.3
N#CCN(C(=O)[OH2+])c1ccccc1: O | 724.8

CC(C)(C)CC=CCN:

CC(C)(C)CC=CC[NH3+]: N | 929.6

COc1nc(Cc2ccccc2)co1:

COc1[nH+]c(Cc2ccccc2)co1: N | 935.0
C[OH+]c1nc(Cc2ccccc2)co1: O | 721.4